**Heats of reaction (calculated, isolated molecules, 298.15 K, ±0.03 eV)**

| reaction | type | reaction enthalpy (eV) |
| --- | --- | --- |
| CC(=O)NN1CCC(OC(C)=O)CC1Cl + Cl = CC(=O)NN1CCC(OC(C)=O)CC1 + ClCl | reverse of the chlorination of a saturated carbon | 1.512 |
| CC(=O)NN1CCC(c2ccccc2[N+](=O)[O-])CC1 + O = CC(=O)NN1CCC(c2ccccc2)CC1 + O[N+](=O)[O-] | reverse of the nitration of the aromatic ring with nitric acid | 1.113 |
| CC(=O)OC1CCN(Br)C(Cl)C1 + Cl = CC(=O)OC1CCN(Br)CC1 + ClCl | reverse of the chlorination of a saturated carbon | 1.258 |
| CC + CC(C)(C)N1CCC(OC=O)CC1 = CC(=O)OC1CCN(C(C)(C)C)CC1 + C | reverse of the exchange of groups with methane | -0.424 |
| CC + CC(C)N1CCC(OC=O)CC1 = CC(=O)OC1CCN(C(C)C)CC1 + C | reverse of the exchange of groups with methane | -0.454 |
| NC(=O)N1CCC(OC(=O)CCl)CC1 + Cl = CC(=O)OC1CCN(C(N)=O)CC1 + ClCl | reverse of the chlorination of a saturated carbon | 0.992 |